Calculated bond strengths (isolated molecules, 298.15 K, ±0.4 kcal/mol)

**CN(C)CC(O)C#N**

{"bond": "C-N", "radicals_formed": "[CH3] (methyl radical) + C[N]CC(O)C#N", "bond_dissociation_enthalpy_kcal_per_mol": 78.4}
{"bond": "C-N", "radicals_formed": "C[N]C + [CH2]C(O)C#N", "bond_dissociation_enthalpy_kcal_per_mol": 82.9}
{"bond": "C-C", "radicals_formed": "[CH2]N(C)C + N#C[CH]O", "bond_dissociation_enthalpy_kcal_per_mol": 71.8}
{"bond": "C-O", "radicals_formed": "CN(C)C[CH]C#N + [OH] (hydroxyl radical)", "bond_dissociation_enthalpy_kcal_per_mol": 86.3}
{"bond": "C-C", "radicals_formed": "CN(C)C[CH]O + [C]#N", "bond_dissociation_enthalpy_kcal_per_mol": 111.6}
{"bond": "C-H", "radicals_formed": "[CH2]N(C)CC(O)C#N + [H] (hydrogen atom)", "bond_dissociation_enthalpy_kcal_per_mol": 93.5}
{"bond": "C-H", "radicals_formed": "CN(C)[CH]C(O)C#N + [H] (hydrogen atom)", "bond_dissociation_enthalpy_kcal_per_mol": 94.2}
{"bond": "C-H", "radicals_formed": "CN(C)C[C](O)C#N + [H] (hydrogen atom)", "bond_dissociation_enthalpy_kcal_per_mol": 84.3}
{"bond": "O-H", "radicals_formed": "CN(C)CC([O])C#N + [H] (hydrogen atom)", "bond_dissociation_enthalpy_kcal_per_mol": 104.2}

**FC1CN=NN1**

{"bond": "C-F", "radicals_formed": "[F] (fluorine atom) + [CH]1CN=NN1", "bond_dissociation_enthalpy_kcal_per_mol": 110.6}
{"bond": "C-H", "radicals_formed": "F[C]1CN=NN1 + [H] (hydrogen atom)", "bond_dissociation_enthalpy_kcal_per_mol": 101.0}
{"bond": "C-H", "radicals_formed": "FC1[CH]N=NN1 + [H] (hydrogen atom)", "bond_dissociation_enthalpy_kcal_per_mol": 87.5}
{"bond": "N-H", "radicals_formed": "FC1CN=N[N]1 + [H] (hydrogen atom)", "bond_dissociation_enthalpy_kcal_per_mol": 102.1}